## Calculated heats of reaction (isolated molecules, 298.15 K, machine-learned potential, ±2 kJ/mol)

reaction	ΔH (kJ/mol)	Gibbs energy of reaction (kJ/mol)
CC(C#N)CCBr -> C=CC(C)C#N + hydrogen bromide, Br	76	31
CC(C#N)CCC#N + water, O -> CC(C#N)CCC(N)=O	-80	-33
CC(C#N)CCC(C)(C)C + chlorine, ClCl -> CC(C)(C)CCC(C#N)CCl + hydrogen chloride, Cl	-111	-107
CC(C#N)CCC(F)(F)F + chlorine, ClCl -> CC(C#N)C(Cl)CC(F)(F)F + hydrogen chloride, Cl	-111	-107
CC(C#N)CCC(N)=O + water, O -> CC(CCC(N)=O)C(N)=O	-78	-27
CC(C#N)CCC1CC1 + hydrogen, [H][H] -> CCCCCC(C)C#N	-151	-119